Computed conformers (gas phase, atoms numbered as in the SMILES, hydrogens last, ±0.1 kcal/mol)

O[C@H](c1cc2nnsc2c(Cl)c1OC(F)(F)F)[C@H]1CCCCN1:

conformer	shape	relative energy (kcal/mol)
1	H24-O1-C2-C3 156°; O1-C2-C3-C4 -53°; C10-C12-O13-C14 -82°; C12-O13-C14-F15 -114°; O1-C2-C18-C19 -179°; C2 on C18 equatorial; hydrogen bond O1-H···N23 2.10 Å	0.00
2	H24-O1-C2-C3 -69°; O1-C2-C3-C4 -52°; C10-C12-O13-C14 93°; C12-O13-C14-F15 62°; O1-C2-C18-C19 -180°; C2 on C18 axial	1.25
3	H24-O1-C2-C3 -65°; O1-C2-C3-C4 -35°; C10-C12-O13-C14 -88°; C12-O13-C14-F15 -107°; O1-C2-C18-C19 -71°; C2 on C18 equatorial	1.41
4	H24-O1-C2-C3 161°; O1-C2-C3-C4 -40°; C10-C12-O13-C14 91°; C12-O13-C14-F15 -59°; O1-C2-C18-C19 -176°; hydrogen bond O1-H···N23 2.09 Å	2.88

O[C@H](c1ccc2c(c1)CCC2)c1cncnn1:

conformer	shape	relative energy (kcal/mol)
1	H18-O1-C2-C3 135°; O1-C2-C3-C4 131°; O1-C2-C12-C13 173°; hydrogen bond O1-H···N17 1.98 Å	0.00
2	H18-O1-C2-C3 134°; O1-C2-C3-C4 132°; O1-C2-C12-C13 172°; hydrogen bond O1-H···N17 1.98 Å	0.03
3	H18-O1-C2-C3 134°; O1-C2-C3-C4 -52°; O1-C2-C12-C13 173°; hydrogen bond O1-H···N17 1.98 Å	0.16
4	H18-O1-C2-C3 133°; O1-C2-C3-C4 -51°; O1-C2-C12-C13 174°; hydrogen bond O1-H···N17 1.98 Å	0.20
5	H18-O1-C2-C3 -52°; O1-C2-C3-C4 -33°; O1-C2-C12-C13 31°	1.01

O[C@H](c1ccc2c(n1)CCC2)c1cccc2c1CCC2:

conformer	shape	relative energy (kcal/mol)
1	H21-O1-C2-C3 -14°; O1-C2-C3-C4 -168°; O1-C2-C12-C13 -123°; hydrogen bond O1-H···N8 1.95 Å	0.00
2	H21-O1-C2-C3 -10°; O1-C2-C3-C4 -172°; O1-C2-C12-C13 -127°; hydrogen bond O1-H···N8 1.94 Å	0.03
3	H21-O1-C2-C3 -11°; O1-C2-C3-C4 -172°; O1-C2-C12-C13 -115°; hydrogen bond O1-H···N8 1.94 Å	0.08
4	H21-O1-C2-C3 4°; O1-C2-C3-C4 174°; O1-C2-C12-C13 45°; hydrogen bond O1-H···N8 1.93 Å	1.26

O[C@H](c1ccc2c(n1)CCCC2)[C@]12CCCSC[C@H]1CCC2:

conformer	shape	relative energy (kcal/mol)
1	H23-O1-C2-C3 25°; O1-C2-C3-C4 148°; O1-C2-C13-C14 68°; hydrogen bond O1-H···N8 2.02 Å	0.00
2	H23-O1-C2-C3 87°; O1-C2-C3-C4 -26°; O1-C2-C13-C14 -44°	0.44
3	H23-O1-C2-C3 28°; O1-C2-C3-C4 141°; O1-C2-C13-C14 -62°; hydrogen bond O1-H···N8 2.08 Å	0.61
4	H23-O1-C2-C3 -58°; O1-C2-C3-C4 -30°; O1-C2-C13-C14 -58°	0.81
5	H23-O1-C2-C3 26°; O1-C2-C3-C4 149°; O1-C2-C13-C14 63°; hydrogen bond O1-H···N8 2.03 Å	1.27

O[C@H](c1ccc2c(n1)CCCC2)[C@]12CCCSC[C@@H]1CCC2:

conformer	shape	relative energy (kcal/mol)
1	H23-O1-C2-C3 37°; O1-C2-C3-C4 130°; O1-C2-C13-C14 -56°; hydrogen bond O1-H···N8 2.20 Å	0.00
2	H23-O1-C2-C3 -61°; O1-C2-C3-C4 -25°; O1-C2-C13-C14 -43°	0.85
3	H23-O1-C2-C3 115°; O1-C2-C3-C4 -33°; O1-C2-C13-C14 62°	2.05
4	H23-O1-C2-C3 31°; O1-C2-C3-C4 147°; O1-C2-C13-C14 69°; hydrogen bond O1-H···N8 2.05 Å	2.10
5	H23-O1-C2-C3 84°; O1-C2-C3-C4 -24°; O1-C2-C13-C14 -42°	2.80

O[C@H](c1ccc2c(n1)CCCC2)[C@@]12CCCSC[C@H]1CCC2:

conformer	shape	relative energy (kcal/mol)
1	H23-O1-C2-C3 17°; O1-C2-C3-C4 157°; O1-C2-C13-C14 -175°; hydrogen bond O1-H···N8 1.94 Å	0.00
2	H23-O1-C2-C3 22°; O1-C2-C3-C4 152°; O1-C2-C13-C14 -175°; hydrogen bond O1-H···N8 1.97 Å	1.33
3	H23-O1-C2-C3 -63°; O1-C2-C3-C4 -25°; O1-C2-C13-C14 -180°	2.37
4	H23-O1-C2-C3 -64°; O1-C2-C3-C4 -29°; O1-C2-C13-C14 -178°	3.49